## Calculated bond dissociation enthalpies (isolated molecules, 298.15 K, ±0.5 kcal/mol)

### CN(C=CC1CO1)CCN

bond	radicals formed	bond dissociation enthalpy (kcal/mol)
C-H	CN(C=[C]C1CO1)CCN + [H] (hydrogen atom)	110.9
C-C	[CH]=CN(C)CCN + [CH]1CO1	108.9
C-H	CN([C]=CC1CO1)CCN + [H] (hydrogen atom)	105.2
C-H	CN(C=CC1[CH]O1)CCN + [H] (hydrogen atom)	102.7
N-H	CN(C=CC1CO1)CC[NH] + [H] (hydrogen atom)	100.9
C-N	C[N]CCN + [CH]=CC1CO1	95.5
C-H	CN(C=C[C]1CO1)CCN + [H] (hydrogen atom)	95.0
C-H	CN([CH]CN)C=CC1CO1 + [H] (hydrogen atom)	91.2
C-H	[CH2]N(C=CC1CO1)CCN + [H] (hydrogen atom)	90.4
C-H	CN(C=CC1CO1)C[CH]N + [H] (hydrogen atom)	90.4
C-N	[CH2]CN(C)C=CC1CO1 + [NH2] (amino radical)	85.4
C-C	[CH2]N(C)C=CC1CO1 + [CH2]N	73.4
C-N	C[N]C=CC1CO1 + [CH2]CN	69.0
C-N	[CH3] (methyl radical) + NCC[N]C=CC1CO1	67.1

### CN(C=CCCO)CCF

bond	radicals formed	bond dissociation enthalpy (kcal/mol)
C-F	[CH2]CN(C)C=CCCO + [F] (fluorine atom)	112.7
C-H	CN(C=[C]CCO)CCF + [H] (hydrogen atom)	110.0
C-H	CN([C]=CCCO)CCF + [H] (hydrogen atom)	107.1
O-H	CN(C=CCC[O])CCF + [H] (hydrogen atom)	106.7
C-C	[CH]=CN(C)CCF + [CH2]CO	103.3
C-H	CN(C=CCCO)C[CH]F + [H] (hydrogen atom)	99.7
C-O	[CH2]CC=CN(C)CCF + [OH] (hydroxyl radical)	96.2
C-N	C[N]CCF + [CH]=CCCO	95.7
C-H	CN(C=CC[CH]O)CCF + [H] (hydrogen atom)	94.4
C-H	[CH2]N(C=CCCO)CCF + [H] (hydrogen atom)	91.5
C-H	CN([CH]CF)C=CCCO + [H] (hydrogen atom)	88.7
C-H	CN(C=C[CH]CO)CCF + [H] (hydrogen atom)	85.4
C-C	[CH2]N(C)C=CCCO + [CH2]F	82.1
C-C	[CH2]C=CN(C)CCF + [CH2]O	71.6
C-N	C[N]C=CCCO + [CH2]CF	67.1
C-N	[CH3] (methyl radical) + OCCC=C[N]CCF	65.6

### CN(C=CCCO)CP(C)C

bond	radicals formed	bond dissociation enthalpy (kcal/mol)
C-H	CN(C=[C]CCO)CP(C)C + [H] (hydrogen atom)	107.4
O-H	CN(C=CCC[O])CP(C)C + [H] (hydrogen atom)	105.7
C-H	CN([C]=CCCO)CP(C)C + [H] (hydrogen atom)	104.7
C-C	[CH]=CN(C)CP(C)C + [CH2]CO	102.8
C-H	[CH2]P(C)CN(C)C=CCCO + [H] (hydrogen atom)	97.6
C-O	[CH2]CC=CN(C)CP(C)C + [OH] (hydroxyl radical)	95.3
C-H	CN(C=CC[CH]O)CP(C)C + [H] (hydrogen atom)	94.0
C-N	C[N]CP(C)C + [CH]=CCCO	93.3
C-H	[CH2]N(C=CCCO)CP(C)C + [H] (hydrogen atom)	90.2
C-H	CN([CH]P(C)C)C=CCCO + [H] (hydrogen atom)	86.2
C-H	CN(C=C[CH]CO)CP(C)C + [H] (hydrogen atom)	83.4
C-P	C[P]CN(C)C=CCCO + [CH3] (methyl radical)	74.0
C-C	[CH2]C=CN(C)CP(C)C + [CH2]O	70.8
C-N	[CH3] (methyl radical) + CP(C)C[N]C=CCCO	62.2
C-P	[CH2]N(C)C=CCCO + C[P]C	61.7
C-N	C[N]C=CCCO + [CH2]P(C)C	59.8

### CN(C=CCCl)CCO

bond	radicals formed	bond dissociation enthalpy (kcal/mol)
C-H	CN(C=[C]CCl)CCO + [H] (hydrogen atom)	111.3
C-H	CN([C]=CCCl)CCO + [H] (hydrogen atom)	106.4
O-H	CN(C=CCCl)CC[O] + [H] (hydrogen atom)	105.1
C-C	[CH]=CN(C)CCO + [CH2]Cl	101.4
C-N	C[N]CCO + [CH]=CCCl	96.1
C-O	[CH2]CN(C)C=CCCl + [OH] (hydroxyl radical)	95.3
C-H	CN(C=CCCl)C[CH]O + [H] (hydrogen atom)	93.6
C-H	CN([CH]CO)C=CCCl + [H] (hydrogen atom)	92.8
C-H	[CH2]N(C=CCCl)CCO + [H] (hydrogen atom)	91.2
C-H	CN(C=C[CH]Cl)CCO + [H] (hydrogen atom)	83.9
C-C	[CH2]N(C)C=CCCl + [CH2]O	78.3
C-N	C[N]C=CCCl + [CH2]CO	70.7
C-Cl	[CH2]C=CN(C)CCO + [Cl] (chlorine atom)	69.3
C-N	[CH3] (methyl radical) + OCC[N]C=CCCl	68.0